## Calculated conformers of O=S(=O)(c1ccccc1)c1ncno1 (isolated molecules, atoms numbered as in the SMILES, hydrogens last, from a machine-learned potential, ±0.1 kcal/mol)

{"conformer": "1", "shape": "O1-S2-C4-C5 21°; O1-S2-C10-N11 -26°", "energy_above_the_lowest_kcal_per_mol": 0.00}
{"conformer": "2", "shape": "O1-S2-C4-C5 22°; O1-S2-C10-N11 168°", "energy_above_the_lowest_kcal_per_mol": 0.03}